Conformers, calculated (isolated molecules, atoms numbered as in the SMILES, hydrogens last, ±0.1 kcal/mol)

C=C[C@H](CC#N)C[C@H](F)C=C:

conformer: shape, relative energy (kcal/mol)
1: C1-C2-C3-C4 -122°; C2-C3-C4-C5 -63°; C2-C3-C7-C8 -66°; C3-C7-C8-F9 -61°; C7-C8-C10-C11 117°, 0.00
2: C1-C2-C3-C4 -121°; C2-C3-C4-C5 178°; C2-C3-C7-C8 -64°; C3-C7-C8-F9 -59°; C7-C8-C10-C11 -118°, 0.69
3: C1-C2-C3-C4 -119°; C2-C3-C4-C5 62°; C2-C3-C7-C8 -65°; C3-C7-C8-F9 -59°; C7-C8-C10-C11 -118°, 1.09
4: C1-C2-C3-C4 -118°; C2-C3-C4-C5 -64°; C2-C3-C7-C8 -169°; C3-C7-C8-F9 -68°; C7-C8-C10-C11 116°, 1.55
5: C1-C2-C3-C4 -117°; C2-C3-C4-C5 -180°; C2-C3-C7-C8 80°; C3-C7-C8-F9 -52°; C7-C8-C10-C11 -115°, 1.67

C=C[C@H](CC#N)C[C@@H](F)C=C:

1: C1-C2-C3-C4 -119°; C2-C3-C4-C5 -68°; C2-C3-C7-C8 177°; C3-C7-C8-F9 52°; C7-C8-C10-C11 -117°, 0.00
2: C1-C2-C3-C4 5°; C2-C3-C4-C5 -73°; C2-C3-C7-C8 -178°; C3-C7-C8-F9 52°; C7-C8-C10-C11 -118°, 0.61
3: C1-C2-C3-C4 -117°; C2-C3-C4-C5 -64°; C2-C3-C7-C8 -171°; C3-C7-C8-F9 -70°; C7-C8-C10-C11 -122°, 0.71
4: C1-C2-C3-C4 -115°; C2-C3-C4-C5 -61°; C2-C3-C7-C8 -58°; C3-C7-C8-F9 178°; C7-C8-C10-C11 -111°, 1.14
5: C1-C2-C3-C4 5°; C2-C3-C4-C5 -73°; C2-C3-C7-C8 -179°; C3-C7-C8-F9 49°; C7-C8-C10-C11 12°, 1.52

C=C[C@H](CCO)C[C@@H](F)C=C:

1: C1-C2-C3-C4 -115°; C2-C3-C4-C5 -179°; C3-C4-C5-O6 -51°; C4-C5-O6-H20 -174°; C2-C3-C7-C8 -61°, 0.00
2: C1-C2-C3-C4 9°; C2-C3-C4-C5 168°; C3-C4-C5-O6 65°; C4-C5-O6-H20 39°; C2-C3-C7-C8 66°, 0.01
3: C1-C2-C3-C4 -122°; C2-C3-C4-C5 59°; C3-C4-C5-O6 178°; C4-C5-O6-H20 -63°; C2-C3-C7-C8 -177°, 0.01
4: C1-C2-C3-C4 -122°; C2-C3-C4-C5 49°; C3-C4-C5-O6 55°; C4-C5-O6-H20 -77°; C2-C3-C7-C8 -173°, 0.11
5: C1-C2-C3-C4 -114°; C2-C3-C4-C5 176°; C3-C4-C5-O6 -172°; C4-C5-O6-H20 -176°; C2-C3-C7-C8 -55°, 0.53

C=C[C@H](CO)C[C@H](F)C=C:

1: C1-C2-C3-C4 -100°; C2-C3-C4-O5 62°; C3-C4-O5-H17 -49°; C2-C3-C6-C7 -63°; C3-C6-C7-F8 70°, 0.00
2: C1-C2-C3-C4 -120°; C2-C3-C4-O5 178°; C3-C4-O5-H17 -177°; C2-C3-C6-C7 -64°; C3-C6-C7-F8 -59°, 0.12
3: C1-C2-C3-C4 -116°; C2-C3-C4-O5 164°; C3-C4-O5-H17 78°; C2-C3-C6-C7 -177°; C3-C6-C7-F8 -77°, 0.35
4: C1-C2-C3-C4 -120°; C2-C3-C4-O5 174°; C3-C4-O5-H17 72°; C2-C3-C6-C7 -65°; C3-C6-C7-F8 -62°, 0.58
5: C1-C2-C3-C4 -120°; C2-C3-C4-O5 175°; C3-C4-O5-H17 72°; C2-C3-C6-C7 -64°; C3-C6-C7-F8 -60°, 0.69

C=C[C@H](F)C[C@H](C=C)NC(C)=O:

1: C1-C2-C3-F4 -122°; C2-C3-C5-C6 -179°; C3-C5-C6-C7 58°; C5-C6-C7-C8 -124°; C5-C6-N9-C10 -139°, 0.00
2: C1-C2-C3-F4 -121°; C2-C3-C5-C6 174°; C3-C5-C6-C7 51°; C5-C6-C7-C8 113°; C5-C6-N9-C10 -142°, 0.81
3: C1-C2-C3-F4 -125°; C2-C3-C5-C6 174°; C3-C5-C6-C7 177°; C5-C6-C7-C8 112°; C5-C6-N9-C10 60°, 0.93
4: C1-C2-C3-F4 -123°; C2-C3-C5-C6 -177°; C3-C5-C6-C7 -80°; C5-C6-C7-C8 -138°; C5-C6-N9-C10 -75°, 1.79
5: C1-C2-C3-F4 4°; C2-C3-C5-C6 -177°; C3-C5-C6-C7 -168°; C5-C6-C7-C8 -127°; C5-C6-N9-C10 -149°, 1.82

C=C[C@H](F)C[C@@H](C=C)NC(C)=O:

1: C1-C2-C3-F4 10°; C2-C3-C5-C6 -68°; C3-C5-C6-C7 175°; C5-C6-C7-C8 2°; C5-C6-N9-C10 100°, 0.00
2: C1-C2-C3-F4 -120°; C2-C3-C5-C6 -165°; C3-C5-C6-C7 180°; C5-C6-C7-C8 134°; C5-C6-N9-C10 92°, 0.55
3: C1-C2-C3-F4 -124°; C2-C3-C5-C6 175°; C3-C5-C6-C7 -81°; C5-C6-C7-C8 -117°; C5-C6-N9-C10 70°, 1.07
4: C1-C2-C3-F4 135°; C2-C3-C5-C6 179°; C3-C5-C6-C7 66°; C5-C6-C7-C8 -111°; C5-C6-N9-C10 -63°, 1.50
5: C1-C2-C3-F4 -3°; C2-C3-C5-C6 51°; C3-C5-C6-C7 83°; C5-C6-C7-C8 3°; C5-C6-N9-C10 74°, 1.72